Computed reaction enthalpies from bond strengths (gas phase, 298.15 K, bond dissociation enthalpies in kcal/mol, ±0.6 kcal/mol)

N#CCS(=O)(=O)NCO + N -> N#CCS(N)(=O)=O + NCO
Broken: S-N in N#CCS(=O)(=O)NCO 79.3, N-H in N 107.2
Formed: S-N in N#CCS(N)(=O)=O 80.4, N-H in NCO 101.3
ΔH = 186.5 - 181.7 = 4.8 kcal/mol

O=C(O)CCC(O)c1ccc([N+](=O)[O-])cc1 + ClCl -> O=C(O)CCCl + O=[N+]([O-])c1ccc(C(O)Cl)cc1
Broken: C-C in O=C(O)CCC(O)c1ccc([N+](=O)[O-])cc1 74.8, Cl-Cl in ClCl 57.8
Formed: C-Cl in O=C(O)CCCl 84.0, C-Cl in O=[N+]([O-])c1ccc(C(O)Cl)cc1 68.3
ΔH = 132.6 - 152.3 = -19.7 kcal/mol